# Enthalpies of isomers, computed (gas phase, 298.15 K, ±1.4 kJ/mol)

## C9H8FN

isomer,ΔH relative to the lowest isomer listed (kJ/mol)
N#CCCc1ccc(F)cc1,0
C[C@@H](C#N)c1ccc(F)cc1,1
N#Cc1ccc(CCF)cc1,2
N=C/C=C/c1ccc(F)cc1,64
C=C/C=N/c1ccc(F)cc1,82
NC=C=Cc1ccc(F)cc1,137
NC#CCc1ccc(F)cc1,165
F/N=C/C=C/c1ccccc1,211

## C16H29N3

isomer,ΔH relative to the lowest isomer listed (kJ/mol)
C1CCC(NC[C@@H]2NCN[C@@H]3[C@@H]4CCCC[C@@H]4[C@@H]32)C1,0
C1CCC(NC[C@@H]2NCN[C@@H]3[C@@H]4CCCC[C@@H]4[C@H]32)C1,12
C1CCC(NC[C@@H]2NCN[C@H]3[C@@H]4CCCC[C@@H]4[C@@H]32)C1,36

## C5H8N2

isomer,ΔH relative to the lowest isomer listed (kJ/mol)
N#CN1CCCC1,0
C=CN(C)CC#N,53
C[C@@H]1C[N@@]1CC#N,80